Conformers, computed (gas phase, atoms numbered as in the SMILES, hydrogens last, ±0.4 kJ/mol):

O=C(Nc1nncc2ccccc12)[C@H]1CCNCS1:

conformer	shape	relative energy (kJ/mol)
1	O1-C2-N3-C4 -15°; C2-N3-C4-N5 -123°; O1-C2-C14-C15 29°; C2 on C14 axial	0.0
2	O1-C2-N3-C4 -19°; C2-N3-C4-N5 -119°; O1-C2-C14-C15 44°	4.3
3	O1-C2-N3-C4 -15°; C2-N3-C4-N5 -125°; O1-C2-C14-C15 78°	14.3
4	O1-C2-N3-C4 -174°; C2-N3-C4-N5 -8°; O1-C2-C14-C15 -101°; C2 on C14 equatorial	21.0

O=C(Nc1nncc2ccccc12)N[C@H]1CCCC[C@H]2C[C@H]2C1:

conformer	shape	relative energy (kJ/mol)
1	O1-C2-N3-C4 -179°; C2-N3-C4-N5 -2°; O1-C2-N14-C15 -1°; C2-N14-C15-C16 155°; hydrogen bond N14-H···N5 1.90 Å	0.0
2	O1-C2-N3-C4 178°; C2-N3-C4-N5 1°; O1-C2-N14-C15 -2°; C2-N14-C15-C16 157°; hydrogen bond N14-H···N5 1.90 Å	0.6
3	O1-C2-N3-C4 -179°; C2-N3-C4-N5 -2°; O1-C2-N14-C15 1°; C2-N14-C15-C16 -67°; hydrogen bond N14-H···N5 1.89 Å	6.3
4	O1-C2-N3-C4 178°; C2-N3-C4-N5 2°; O1-C2-N14-C15 -1°; C2-N14-C15-C16 -86°; hydrogen bond N14-H···N5 1.87 Å	10.8
5	O1-C2-N3-C4 -177°; C2-N3-C4-N5 -6°; O1-C2-N14-C15 3°; C2-N14-C15-C16 -87°; hydrogen bond N14-H···N5 1.87 Å	10.9

O=C(Nc1nncc2ccccc12)N[C@H]1CCCC[C@H]2C[C@@H]2C1:

conformer	shape	relative energy (kJ/mol)
1	O1-C2-N3-C4 174°; C2-N3-C4-N5 4°; O1-C2-N14-C15 -6°; C2-N14-C15-C16 151°; hydrogen bond N14-H···N5 1.90 Å	0.0
2	O1-C2-N3-C4 178°; C2-N3-C4-N5 2°; O1-C2-N14-C15 0°; C2-N14-C15-C16 -60°; hydrogen bond N14-H···N5 1.90 Å	3.8
3	O1-C2-N3-C4 -178°; C2-N3-C4-N5 -1°; O1-C2-N14-C15 4°; C2-N14-C15-C16 78°; hydrogen bond N14-H···N5 1.90 Å	10.5

O=C(Nc1nncc2ccccc12)N[C@H]1CCCC[C@@H]2C[C@H]2C1:

conformer	shape	relative energy (kJ/mol)
1	O1-C2-N3-C4 177°; C2-N3-C4-N5 1°; O1-C2-N14-C15 -4°; C2-N14-C15-C16 154°; hydrogen bond N14-H···N5 1.90 Å	0.0
2	O1-C2-N3-C4 177°; C2-N3-C4-N5 4°; O1-C2-N14-C15 -1°; C2-N14-C15-C16 -61°; hydrogen bond N14-H···N5 1.90 Å	3.4
3	O1-C2-N3-C4 -173°; C2-N3-C4-N5 -3°; O1-C2-N14-C15 6°; C2-N14-C15-C16 75°; hydrogen bond N14-H···N5 1.88 Å	15.9
4	O1-C2-N3-C4 177°; C2-N3-C4-N5 1°; O1-C2-N14-C15 -4°; C2-N14-C15-C16 153°; hydrogen bond N14-H···N5 1.90 Å	24.0

O=C(Nc1nncc2ccccc12)N[C@H]1CCCC[C@@H]2C[C@@H]2C1:

conformer	shape	relative energy (kJ/mol)
1	O1-C2-N3-C4 177°; C2-N3-C4-N5 1°; O1-C2-N14-C15 -4°; C2-N14-C15-C16 159°; hydrogen bond N14-H···N5 1.90 Å	0.0
2	O1-C2-N3-C4 -178°; C2-N3-C4-N5 -2°; O1-C2-N14-C15 4°; C2-N14-C15-C16 78°; hydrogen bond N14-H···N5 1.89 Å	1.1
3	O1-C2-N3-C4 180°; C2-N3-C4-N5 2°; O1-C2-N14-C15 -2°; C2-N14-C15-C16 -49°; hydrogen bond N14-H···N5 1.87 Å	13.5
4	O1-C2-N3-C4 179°; C2-N3-C4-N5 0°; O1-C2-N14-C15 -1°; C2-N14-C15-C16 154°; hydrogen bond N14-H···N5 1.91 Å	16.5
5	O1-C2-N3-C4 -13°; C2-N3-C4-N5 -123°; O1-C2-N14-C15 -4°; C2-N14-C15-C16 159°	24.5

O=C(Nc1nncc2cccnc12)c1cc(CCO)[nH]c1[N+](=O)[O-]:

conformer	shape	relative energy (kJ/mol)
1	O1-C2-N3-C4 177°; C2-N3-C4-N5 -28°; O1-C2-C14-C15 -49°; C15-C16-C17-C18 130°; C16-C17-C18-O19 67°; hydrogen bond N20-H···O19 2.19 Å	0.0
2	O1-C2-N3-C4 176°; C2-N3-C4-N5 -26°; O1-C2-C14-C15 -52°; C15-C16-C17-C18 -141°; C16-C17-C18-O19 -64°; hydrogen bond N20-H···O19 2.15 Å	2.6
3	O1-C2-N3-C4 -1°; C2-N3-C4-N5 -21°; O1-C2-C14-C15 5°; C15-C16-C17-C18 -131°; C16-C17-C18-O19 -66°; hydrogen bond N3-H···O24 1.84 Å; hydrogen bond N20-H···O19 2.17 Å	6.2
4	O1-C2-N3-C4 177°; C2-N3-C4-N5 -27°; O1-C2-C14-C15 -51°; C15-C16-C17-C18 107°; C16-C17-C18-O19 61°	6.8